**Tautomers, computed (isolated molecules, 298.15 K, ±0.018 eV)**

| tautomer A | tautomer B | ΔH (A to B) (eV) | ΔG (A to B) (eV) |
| --- | --- | --- | --- |
| CC(=O)OC1CN(C2CC2)CCO1 | C=C(O)OC1CN(C2CC2)CCO1 | 1.169 | 1.227 |
| CSc1coc(N)n1 | CSc1coc(=N)[nH]1 | 0.417 | 0.409 |
| C#CC(O)C(=O)OCF | C#CC(O)=C(O)OCF | 0.776 | 0.774 |
| C#CC(O)C(=O)OCF | C#CC(=O)C(O)OCF | 0.433 | 0.438 |
| c1nnc2c(n1)NCC2 | C1=NC2=NCCC2=NN1 | 0.292 | 0.267 |
| c1nnc2c(n1)NCC2 | C1=NN=C2CCN=C2N1 | 0.376 | 0.355 |
| CNc1coc(NC(C)C)n1 | CNc1coc(=NC(C)C)[nH]1 | 0.573 | 0.572 |